Distorted molecules: computed positions (Å), displacements from the relaxed shape (Å), forces (eV/Å, ±0.009) and work on the way back, half of force times distance (eV); atoms in the order of the SMILES, hydrogens last

# F[C@H](C[C@@H]1CO1)c1ccc(Cl)cc1

{"atoms": ["F", "C", "C", "C", "C", "O", "C", "C", "C", "C", "Cl", "C", "C", "H", "H", "H", "H", "H", "H", "H", "H", "H", "H"],
 "positions": [[2.19, 0.463, 0.08], [0.874, 0.408, 0.405], [0.617, -0.948, 1.092], [1.336, -1.145, 2.293], [0.808, -1.884, 3.39], [0.733, -0.456, 3.452], [-0.036, 0.726, -0.754], [0.443, 0.411, -2.071], [-0.358, 0.719, -3.196], [-1.698, 1.178, -2.918], [-2.616, 1.466, -4.335], [-2.109, 1.451, -1.647], [-1.364, 1.25, -0.622], [0.722, 1.223, 1.236], [0.902, -1.674, 0.271], [-0.481, -1.07, 1.199], [2.345, -1.121, 2.239], [-0.248, -2.329, 3.363], [1.394, -2.358, 4.107], [1.437, 0.055, -2.225], [0.015, 0.549, -4.112], [-3.137, 1.888, -1.622], [-1.691, 1.419, 0.406]],
 "displacements": [[0.011, -0.045, -0.014], [0.044, -0.026, -0.035], [0.039, 0.0, 0.073], [-0.004, 0.009, -0.001], [0.053, -0.003, -0.027], [-0.079, -0.005, 0.027], [-0.018, 0.01, 0.012], [-0.002, -0.034, -0.021], [0.013, 0.055, -0.042], [-0.04, 0.03, 0.044], [0.064, 0.047, -0.003], [0.029, 0.025, 0.042], [-0.056, 0.04, -0.027], [0.061, 0.032, 0.028], [0.04, 0.019, -0.001], [0.009, -0.017, -0.017], [-0.075, -0.013, 0.019], [-0.008, -0.034, 0.051], [-0.005, 0.007, -0.032], [-0.014, -0.023, -0.036], [0.032, 0.086, 0.042], [0.001, 0.076, -0.06], [-0.02, -0.017, 0.007]],
 "forces": [[0.87, -0.019, -0.681], [-1.709, 1.733, 3.065], [-1.966, -0.151, -4.468], [-1.757, 0.133, 1.95], [-4.034, -0.511, 0.308], [1.104, -0.268, -0.439], [0.19, -0.712, -1.839], [-1.588, 1.374, 0.662], [-2.285, 0.353, 5.171], [3.636, -0.918, -2.349], [-0.761, 0.25, -0.047], [-5.412, 1.74, -4.139], [4.96, -1.649, 5.381], [0.149, -1.251, -1.447], [-0.128, 0.297, 0.994], [0.625, 0.101, 0.238], [3.108, 0.524, -0.056], [1.656, 0.439, -0.378], [1.283, -0.548, 1.013], [0.441, -0.21, 0.095], [0.814, -0.44, -3.192], [0.914, -0.477, 0.522], [-0.11, 0.211, -0.364]],
 "work": [[-0.01], [0.114], [0.201], [-0.003], [0.11], [0.049], [0.016], [0.029], [0.114], [0.138], [0.018], [0.144], [0.245], [0.036], [0.0], [0.0], [0.12], [0.024], [0.021], [0.002], [0.073], [0.033], [0.002]]}

Sum of the work: 1.477 eV. Energy above the relaxed shape: 1.430 eV

# CO[C@](O)(CC#N)Oc1ccccc1

{"atoms": ["C", "O", "C", "O", "C", "C", "N", "O", "C", "C", "C", "C", "C", "C", "H", "H", "H", "H", "H", "H", "H", "H", "H", "H", "H"],
 "positions": [[2.119, -1.392, 1.729], [2.031, -0.377, 0.698], [1.364, -0.753, -0.454], [1.977, -1.92, -0.961], [1.497, 0.401, -1.382], [0.883, 0.133, -2.664], [0.365, -0.153, -3.628], [0.041, -1.155, -0.177], [-0.849, -0.14, 0.079], [-1.891, 0.026, -0.784], [-2.913, 1.021, -0.47], [-2.809, 1.793, 0.642], [-1.74, 1.594, 1.526], [-0.75, 0.644, 1.273], [1.18, -1.723, 1.99], [2.765, -2.266, 1.404], [2.622, -0.915, 2.599], [1.324, -2.341, -1.503], [2.585, 0.669, -1.537], [1.027, 1.297, -0.937], [-1.983, -0.594, -1.654], [-3.715, 1.131, -1.173], [-3.57, 2.477, 0.828], [-1.637, 2.243, 2.403], [0.064, 0.488, 1.936]],
 "displacements": [[-0.021, 0.014, -0.004], [-0.025, 0.015, -0.034], [-0.029, 0.019, -0.044], [-0.017, -0.016, -0.026], [-0.01, -0.025, -0.022], [0.004, 0.007, -0.021], [-0.01, 0.0, 0.017], [-0.004, -0.011, 0.007], [0.018, 0.004, -0.03], [0.037, -0.001, -0.013], [-0.014, 0.038, 0.023], [-0.007, 0.025, -0.009], [-0.006, 0.006, 0.003], [0.012, 0.017, 0.011], [0.033, 0.041, -0.012], [0.019, -0.027, 0.017], [0.013, 0.018, 0.01], [-0.027, -0.002, -0.001], [0.021, 0.041, -0.031], [-0.01, -0.004, -0.022], [-0.006, -0.011, 0.007], [0.01, 0.015, 0.003], [-0.015, -0.036, -0.035], [0.019, 0.051, -0.012], [-0.003, 0.006, 0.0]],
 "forces": [[3.185, 0.313, -0.737], [0.259, -0.294, 0.359], [0.998, -1.912, 1.249], [0.182, 1.018, 0.514], [0.986, 1.945, -0.426], [1.144, 0.524, 2.34], [-1.384, -0.716, -2.712], [0.226, 0.15, -0.409], [-0.146, 0.59, 1.413], [-1.931, 1.609, 0.485], [1.767, -2.053, -1.36], [0.959, -0.887, 0.266], [0.723, 0.266, 0.348], [-1.111, -0.084, -1.299], [-2.101, -0.758, 0.571], [-0.855, 1.112, 0.208], [-0.46, -0.171, -0.734], [-0.486, -0.463, -0.49], [-1.188, -0.577, 0.293], [0.14, -0.399, -0.171], [0.032, -0.1, -0.25], [-0.302, 0.094, -0.088], [-0.96, 1.216, 0.516], [-0.124, -0.406, -0.296], [0.444, -0.017, 0.408]],
 "work": [[0.03], [0.012], [0.06], [0.016], [0.025], [0.02], [0.016], [0.003], [0.021], [0.04], [0.067], [0.016], [0.001], [0.015], [0.054], [0.021], [0.008], [-0.007], [0.029], [-0.002], [0.0], [0.001], [0.024], [0.01], [0.001]]}

Sum of the work: 0.479 eV. Energy above the relaxed shape: 0.483 eV

# C=C[C@H](S)O/C=C\C

{"atoms": ["C", "C", "C", "S", "O", "C", "C", "C", "H", "H", "H", "H", "H", "H", "H", "H", "H", "H"],
 "positions": [[-0.775, -2.575, 0.1], [0.073, -2.116, 1.058], [0.577, -0.929, 1.02], [0.288, -0.252, 2.649], [0.363, 0.013, -0.084], [1.049, 1.358, 0.018], [0.605, 2.119, -1.152], [-0.749, 2.062, -1.982], [-0.995, -3.606, 0.122], [-1.278, -1.918, -0.584], [0.552, -3.014, 1.78], [1.791, -0.955, 1.242], [-0.961, -0.573, 2.634], [1.841, 1.519, 0.577], [1.012, 2.976, -0.95], [-1.563, 1.06, -1.422], [-0.534, 1.785, -2.792], [-1.402, 2.886, -1.856]],
 "displacements": [[0.017, -0.038, 0.028], [-0.044, 0.073, 0.078], [-0.135, -0.105, -0.074], [-0.101, -0.129, -0.104], [0.127, 0.033, -0.133], [0.167, 0.18, 0.124], [0.136, 0.036, -0.163], [-0.026, 0.132, -0.104], [0.197, -0.066, 0.066], [-0.13, -0.086, 0.079], [0.084, -0.117, 0.062], [-0.014, -0.07, 0.186], [-0.031, -0.225, -0.087], [0.095, 0.186, 0.05], [-0.045, -0.012, 0.106], [-0.316, 0.06, 0.248], [-0.106, -0.144, 0.135], [0.018, 0.13, -0.118]],
 "forces": [[0.466, 0.571, 1.357], [-2.778, -11.501, -1.499], [8.061, 9.958, 1.228], [0.575, 1.458, 1.142], [1.113, 0.234, 2.044], [-7.863, -2.639, -8.41], [-2.209, -5.215, 4.026], [-2.789, -0.944, 14.693], [-0.577, -0.843, -0.17], [0.132, 0.102, -0.307], [-1.256, 3.006, -1.853], [-2.33, -0.314, -1.219], [-1.55, -0.146, 0.301], [3.552, 0.5, 2.762], [2.292, 5.501, -0.18], [2.723, 2.838, -1.741], [2.404, -3.662, -12.0], [0.034, 1.096, -0.174]],
 "work": [[-0.012], [0.417], [1.112], [0.182], [0.061], [1.415], [0.572], [0.79], [0.035], [0.025], [0.286], [0.086], [-0.027], [-0.284], [0.094], [0.561], [0.674], [-0.082]]}

Sum of the work: 5.906 eV. Energy above the relaxed shape: 6.203 eV